# Bond strengths, calculated (gas phase, 298.15 K, machine-learned potential, ±0.02 eV)

## O=[N+]([O-])CC(F)Br

bond	radicals formed	bond dissociation enthalpy (eV)
C-N	O=[N+][O-] + [CH2]C(F)Br	2.440
C-Br	O=[N+]([O-])C[CH]F + bromine atom ([Br])	2.955
C-C	[CH2][N+](=O)[O-] + F[CH]Br	3.858
C-H	O=[N+]([O-])[CH]C(F)Br + hydrogen atom ([H])	4.289
C-H	O=[N+]([O-])C[C](F)Br + hydrogen atom ([H])	4.323
C-F	O=[N+]([O-])C[CH]Br + fluorine atom ([F])	4.744

## CCCN(C)C

bond	radicals formed	bond dissociation enthalpy (eV)
C-N	CCC[N]C + methyl radical ([CH3])	3.368
C-N	[CH2]CC + C[N]C	3.425
C-C	ethyl radical ([CH2]C) + [CH2]N(C)C	3.479
C-C	methyl radical ([CH3]) + [CH2]CN(C)C	3.862
C-H	CC[CH]N(C)C + hydrogen atom ([H])	4.000
C-H	[CH2]N(C)CCC + hydrogen atom ([H])	4.018
C-H	C[CH]CN(C)C + hydrogen atom ([H])	4.262
C-H	[CH2]CCN(C)C + hydrogen atom ([H])	4.389

## [N-]=[N+]=NC1CCCCC1

bond	radicals formed	bond dissociation enthalpy (eV)
C-N	[N]=[N+]=[N-] + [CH]1CCCCC1	3.205
C-H	[N-]=[N+]=N[C]1CCCCC1 + hydrogen atom ([H])	3.925
C-H	[N-]=[N+]=NC1C[CH]CCC1 + hydrogen atom ([H])	4.289
C-H	[N-]=[N+]=NC1CC[CH]CC1 + hydrogen atom ([H])	4.303
C-H	[N-]=[N+]=NC1[CH]CCCC1 + hydrogen atom ([H])	4.335

## OCN1CCN(S)CC1

bond	radicals formed	bond dissociation enthalpy (eV)
N-S	OCN1CC[N]CC1 + sulfanyl radical ([SH])	2.753
S-H	OCN1CCN([S])CC1 + hydrogen atom ([H])	3.074
C-N	[CH2]O + SN1CC[N]CC1	3.596
C-O	hydroxyl radical ([OH]) + [CH2]N1CCN(S)CC1	3.936
C-H	OCN1[CH]CN(S)CC1 + hydrogen atom ([H])	4.052
C-H	O[CH]N1CCN(S)CC1 + hydrogen atom ([H])	4.079
C-H	OCN1C[CH]N(S)CC1 + hydrogen atom ([H])	4.113
O-H	[O]CN1CCN(S)CC1 + hydrogen atom ([H])	4.559

## CSCOCC1CC1

bond	radicals formed	bond dissociation enthalpy (eV)
C-S	C[S] + [CH2]OCC1CC1	3.081
C-S	methyl radical ([CH3]) + [S]COCC1CC1	3.205
C-O	[CH2]SC + [O]CC1CC1	3.414
C-O	CSC[O] + [CH2]C1CC1	3.563
C-H	CS[CH]OCC1CC1 + hydrogen atom ([H])	4.055
C-H	CSCO[CH]C1CC1 + hydrogen atom ([H])	4.074
C-H	[CH2]SCOCC1CC1 + hydrogen atom ([H])	4.098
C-C	[CH2]OCSC + [CH]1CC1	4.175
C-H	CSCOC[C]1CC1 + hydrogen atom ([H])	4.654
C-H	CSCOCC1[CH]C1 + hydrogen atom ([H])	4.741